Electron affinities of radicals, calculated (isolated molecules, 298.15 K, from a machine-learned potential, ±1.9 kJ/mol):

radical: anion; electron affinity (kJ/mol)
[NH]Nc1ncc2ncncc2n1: [NH-]Nc1ncc2ncncc2n1; 162
N[N]c1ncc2ncncc2n1: N[N-]c1ncc2ncncc2n1; 217
[NH]Nc1ncccn1: [NH-]Nc1ncccn1; 81
N[N]c1ncccn1: N[N-]c1ncccn1; 153
[NH]Nc1ncn(C(=O)Nc2ccccc2)n1: [NH-]Nc1ncn(C(=O)Nc2ccccc2)n1; 105
N[N]c1ncn(C(=O)Nc2ccccc2)n1: N[N-]c1ncn(C(=O)Nc2ccccc2)n1; 170
NNc1ncn(C(=O)[N]c2ccccc2)n1: NNc1ncn(C(=O)[N-]c2ccccc2)n1; 320
[NH]Nc1ncoc1C(=O)CN1COCc2ccncc21: [NH-]Nc1ncoc1C(=O)CN1COCc2ccncc21; 167
N[N]c1ncoc1C(=O)CN1COCc2ccncc21: N[N-]c1ncoc1C(=O)CN1COCc2ccncc21; 213
NNc1ncoc1C(=O)[CH]N1COCc2ccncc21: NNc1ncoc1C(=O)[CH-]N1COCc2ccncc21; 211
[NH]Nc1ncon1: [NH-]Nc1ncon1; 78
N[N]c1ncon1: N[N-]c1ncon1; 146
[NH]Nc1nn[nH]n1: [NH-]Nc1nn[nH]n1; 62
N[N]c1nn[nH]n1: N[N-]c1nn[nH]n1; 126
NNC1=N[N]N=N1: NNc1nn[n-]n1; 322
[NH]Nc1nnc(Cl)[nH]1: [NH-]Nc1nnc(Cl)[nH]1; 130
N[N]c1nnc(Cl)[nH]1: N[N-]c1nnc(Cl)[nH]1; 153
[NH]Nc1nnc(O)o1: [NH-]Nc1nnc(O)o1; 94
N[N]c1nnc(O)o1: N[N-]c1nnc(O)o1; 161
NNc1nnc([O])o1: NNc1nnc([O-])o1; 258